Conformers (computed, gas phase, atoms numbered as in the SMILES, hydrogens last, machine-learned potential, ±0.4 kJ/mol)

CCCC(=O)SCSC

conformer: shape, energy above the lowest (kJ/mol)
1: C1-C2-C3-C4 -65°; C2-C3-C4-O5 -47°; C3-C4-S6-C7 177°; C4-S6-C7-S8 -103°; S6-C7-S8-C9 66°, 0.00
2: C1-C2-C3-C4 -177°; C2-C3-C4-O5 74°; C3-C4-S6-C7 174°; C4-S6-C7-S8 -103°; S6-C7-S8-C9 65°, 0.49
3: C1-C2-C3-C4 65°; C2-C3-C4-O5 -91°; C3-C4-S6-C7 -174°; C4-S6-C7-S8 103°; S6-C7-S8-C9 -65°, 1.14
4: C1-C2-C3-C4 -179°; C2-C3-C4-O5 71°; C3-C4-S6-C7 177°; C4-S6-C7-S8 106°; S6-C7-S8-C9 -66°, 1.16
5: C1-C2-C3-C4 -179°; C2-C3-C4-O5 -6°; C3-C4-S6-C7 -180°; C4-S6-C7-S8 104°; S6-C7-S8-C9 -66°, 2.05

CCCC(=O)SCc1cccs1

1: C1-C2-C3-C4 -64°; C2-C3-C4-O5 -57°; C3-C4-S6-C7 -174°; C4-S6-C7-C8 82°; S6-C7-C8-C9 -92°, 0.00
2: C1-C2-C3-C4 -62°; C2-C3-C4-O5 -60°; C3-C4-S6-C7 -173°; C4-S6-C7-C8 81°; S6-C7-C8-C9 -95°, 0.04
3: C1-C2-C3-C4 -65°; C2-C3-C4-O5 -53°; C3-C4-S6-C7 -176°; C4-S6-C7-C8 84°; S6-C7-C8-C9 -91°, 0.11
4: C1-C2-C3-C4 59°; C2-C3-C4-O5 -107°; C3-C4-S6-C7 179°; C4-S6-C7-C8 -83°; S6-C7-C8-C9 95°, 4.13
5: C1-C2-C3-C4 -66°; C2-C3-C4-O5 -37°; C3-C4-S6-C7 176°; C4-S6-C7-C8 -169°; S6-C7-C8-C9 -97°, 6.30

CCCSC(=O)CC#N

1: C1-C2-C3-S4 180°; C2-C3-S4-C5 81°; C3-S4-C5-O6 -1°; S4-C5-C7-C8 159°, 0.00
2: C1-C2-C3-S4 180°; C2-C3-S4-C5 80°; C3-S4-C5-O6 1°; S4-C5-C7-C8 176°, 0.20
3: C1-C2-C3-S4 180°; C2-C3-S4-C5 81°; C3-S4-C5-O6 -1°; S4-C5-C7-C8 -93°, 0.75
4: C1-C2-C3-S4 65°; C2-C3-S4-C5 -97°; C3-S4-C5-O6 -5°; S4-C5-C7-C8 -85°, 0.81
5: C1-C2-C3-S4 65°; C2-C3-S4-C5 82°; C3-S4-C5-O6 -1°; S4-C5-C7-C8 -95°, 1.63

CCCSC(=O)CC(=O)O

1: C1-C2-C3-S4 180°; C2-C3-S4-C5 82°; C3-S4-C5-O6 0°; S4-C5-C7-C8 144°; C5-C7-C8-O9 -150°; hydrogen bond O10-H···O6 1.80 Å, 0.00
2: C1-C2-C3-S4 66°; C2-C3-S4-C5 -99°; C3-S4-C5-O6 0°; S4-C5-C7-C8 -143°; C5-C7-C8-O9 150°; hydrogen bond O10-H···O6 1.80 Å, 1.44
3: C1-C2-C3-S4 -180°; C2-C3-S4-C5 80°; C3-S4-C5-O6 3°; S4-C5-C7-C8 -165°; C5-C7-C8-O9 -105°, 3.73
4: C1-C2-C3-S4 66°; C2-C3-S4-C5 82°; C3-S4-C5-O6 3°; S4-C5-C7-C8 -150°; C5-C7-C8-O9 -114°, 4.61
5: C1-C2-C3-S4 179°; C2-C3-S4-C5 -81°; C3-S4-C5-O6 1°; S4-C5-C7-C8 101°; C5-C7-C8-O9 -16°, 4.73

CCCSC(=O)CC(=O)OC

1: C1-C2-C3-S4 66°; C2-C3-S4-C5 -97°; C3-S4-C5-O6 -5°; S4-C5-C7-C8 -93°; C5-C7-C8-O9 5°, 0.00
2: C1-C2-C3-S4 -178°; C2-C3-S4-C5 79°; C3-S4-C5-O6 5°; S4-C5-C7-C8 98°; C5-C7-C8-O9 -11°, 0.45
3: C1-C2-C3-S4 67°; C2-C3-S4-C5 82°; C3-S4-C5-O6 2°; S4-C5-C7-C8 -149°; C5-C7-C8-O9 -115°, 0.79
4: C1-C2-C3-S4 -179°; C2-C3-S4-C5 83°; C3-S4-C5-O6 -2°; S4-C5-C7-C8 -95°; C5-C7-C8-O9 5°, 1.67
5: C1-C2-C3-S4 -65°; C2-C3-S4-C5 -84°; C3-S4-C5-O6 3°; S4-C5-C7-C8 96°; C5-C7-C8-O9 -7°, 2.49

CCCSC(=O)CC(C)(C)C

1: C1-C2-C3-S4 179°; C2-C3-S4-C5 -79°; C3-S4-C5-O6 -3°; S4-C5-C7-C8 -108°; C5-C7-C8-C9 175°, 0.00
2: C1-C2-C3-S4 -65°; C2-C3-S4-C5 -79°; C3-S4-C5-O6 -3°; S4-C5-C7-C8 -108°; C5-C7-C8-C9 -67°, 0.43
3: C1-C2-C3-S4 -178°; C2-C3-S4-C5 82°; C3-S4-C5-O6 0°; S4-C5-C7-C8 -110°; C5-C7-C8-C9 176°, 0.54
4: C1-C2-C3-S4 67°; C2-C3-S4-C5 -98°; C3-S4-C5-O6 -1°; S4-C5-C7-C8 -104°; C5-C7-C8-C9 64°, 1.87
5: C1-C2-C3-S4 -180°; C2-C3-S4-C5 82°; C3-S4-C5-O6 0°; S4-C5-C7-C8 173°; C5-C7-C8-C9 64°, 4.02